Computed geometry (isolated molecules, Å, at the energy minimum)

26
C10H14O2
C 1.10 -2.42 0.77
H -1.86 1.71 1.67
C -0.36 -0.39 0.92
H -3.10 -0.38 1.19
C -1.72 1.71 0.58
H -3.85 1.66 0.22
H 2.94 -3.43 0.69
H 3.66 1.03 -1.78
H -1.63 2.74 0.25
H 2.07 -0.05 -0.30
C -2.96 1.09 -0.07
C 2.70 1.47 -1.60
C 0.03 -1.61 0.10
H -0.89 -2.19 0.03
H 2.47 2.41 -2.08
C -0.47 0.95 0.26
H -2.87 1.14 -1.15
H 0.32 -1.33 -0.91
C 2.20 -2.84 0.16
C 0.51 1.47 -0.51
O -0.66 -0.52 2.09
O -3.11 -0.29 0.23
H 0.93 -2.64 1.82
H 2.39 -2.63 -0.88
H 0.34 2.46 -0.92
C 1.80 0.88 -0.79
SMILES: C=C/C=C(/CCO)C(=O)CC=C